**Conformers, calculated (isolated molecules, atoms numbered as in the SMILES, hydrogens last, ±0.4 kJ/mol)**

C#CCCN(C=O)CCC(=O)O:

conformer: shape, energy above the lowest (kJ/mol)
1: C2-C3-C4-N5 61°; C3-C4-N5-C6 -99°; C4-N5-C6-O7 174°; C4-N5-C8-C9 115°; N5-C8-C9-C10 -68°, 0.00
2: C2-C3-C4-N5 63°; C3-C4-N5-C6 77°; C4-N5-C6-O7 1°; C4-N5-C8-C9 -76°; N5-C8-C9-C10 -70°, 4.05
3: C2-C3-C4-N5 -59°; C3-C4-N5-C6 110°; C4-N5-C6-O7 -178°; C4-N5-C8-C9 104°; N5-C8-C9-C10 -175°, 6.23
4: C2-C3-C4-N5 62°; C3-C4-N5-C6 77°; C4-N5-C6-O7 1°; C4-N5-C8-C9 -77°; N5-C8-C9-C10 180°, 8.15
5: C2-C3-C4-N5 -63°; C3-C4-N5-C6 -71°; C4-N5-C6-O7 5°; C4-N5-C8-C9 -76°; N5-C8-C9-C10 -68°, 8.84

C#CCCN(C=O)CCCl:

1: C2-C3-C4-N5 -61°; C3-C4-N5-C6 101°; C4-N5-C6-O7 -177°; C4-N5-C8-C9 -109°; N5-C8-C9-Cl10 64°, 0.00
2: C2-C3-C4-N5 178°; C3-C4-N5-C6 101°; C4-N5-C6-O7 -178°; C4-N5-C8-C9 -107°; N5-C8-C9-Cl10 63°, 2.38
3: C2-C3-C4-N5 60°; C3-C4-N5-C6 -110°; C4-N5-C6-O7 178°; C4-N5-C8-C9 -102°; N5-C8-C9-Cl10 177°, 2.63
4: C2-C3-C4-N5 -63°; C3-C4-N5-C6 -91°; C4-N5-C6-O7 180°; C4-N5-C8-C9 105°; N5-C8-C9-Cl10 -64°, 3.09
5: C2-C3-C4-N5 -180°; C3-C4-N5-C6 118°; C4-N5-C6-O7 171°; C4-N5-C8-C9 125°; N5-C8-C9-Cl10 -66°, 4.62

C#CCCN(C=O)Cc1ccc(C#N)cc1:

1: C2-C3-C4-N5 61°; C3-C4-N5-C6 -96°; C4-N5-C6-O7 174°; C4-N5-C8-C9 -78°; N5-C8-C9-C10 126°, 0.00
2: C2-C3-C4-N5 -64°; C3-C4-N5-C6 -79°; C4-N5-C6-O7 0°; C4-N5-C8-C9 66°; N5-C8-C9-C10 -141°, 1.47
3: C2-C3-C4-N5 62°; C3-C4-N5-C6 78°; C4-N5-C6-O7 0°; C4-N5-C8-C9 -65°; N5-C8-C9-C10 -49°, 1.62
4: C2-C3-C4-N5 -61°; C3-C4-N5-C6 105°; C4-N5-C6-O7 177°; C4-N5-C8-C9 -78°; N5-C8-C9-C10 -67°, 2.62

C#CCCN(C=O)Cc1ccc(C)cc1:

1: C2-C3-C4-N5 -63°; C3-C4-N5-C6 -79°; C4-N5-C6-O7 1°; C4-N5-C8-C9 64°; N5-C8-C9-C10 51°, 0.00
2: C2-C3-C4-N5 62°; C3-C4-N5-C6 77°; C4-N5-C6-O7 0°; C4-N5-C8-C9 -64°; N5-C8-C9-C10 -53°, 0.21
3: C2-C3-C4-N5 -63°; C3-C4-N5-C6 -79°; C4-N5-C6-O7 0°; C4-N5-C8-C9 61°; N5-C8-C9-C10 -122°, 0.37
4: C2-C3-C4-N5 -179°; C3-C4-N5-C6 -81°; C4-N5-C6-O7 0°; C4-N5-C8-C9 -65°; N5-C8-C9-C10 -69°, 2.44
5: C2-C3-C4-N5 -176°; C3-C4-N5-C6 -86°; C4-N5-C6-O7 0°; C4-N5-C8-C9 66°; N5-C8-C9-C10 -126°, 3.98

C#CCCN(C=O)Cc1ccco1:

1: C2-C3-C4-N5 62°; C3-C4-N5-C6 78°; C4-N5-C6-O7 -1°; C4-N5-C8-C9 -73°; N5-C8-C9-C10 -16°, 0.00
2: C2-C3-C4-N5 61°; C3-C4-N5-C6 -90°; C4-N5-C6-O7 170°; C4-N5-C8-C9 -77°; N5-C8-C9-C10 -73°, 0.46
3: C2-C3-C4-N5 60°; C3-C4-N5-C6 -90°; C4-N5-C6-O7 172°; C4-N5-C8-C9 -69°; N5-C8-C9-C10 -74°, 0.67
4: C2-C3-C4-N5 -61°; C3-C4-N5-C6 110°; C4-N5-C6-O7 176°; C4-N5-C8-C9 -79°; N5-C8-C9-C10 -95°, 1.69
5: C2-C3-C4-N5 178°; C3-C4-N5-C6 -88°; C4-N5-C6-O7 171°; C4-N5-C8-C9 -77°; N5-C8-C9-C10 -75°, 2.18

C#CCN(C=O)CC#C:

1: C2-C3-N4-C5 121°; C3-N4-C5-O6 -2°; C3-N4-C7-C8 -65°, 0.00
2: C2-C3-N4-C5 -87°; C3-N4-C5-O6 176°; C3-N4-C7-C8 -66°, 10.41